Calculated electron affinities of radicals (isolated molecules, 298.15 K, machine-learned potential, ±0.02 eV)

| radical | anion | electron affinity (eV) |
| --- | --- | --- |
| c1nnnc2c1CC[N]2 | c1nnnc2c1CC[N-]2 | 2.667 |